**Conformers, computed (isolated molecules, atoms numbered as in the SMILES, hydrogens last, ±0.004 eV)**

ON[C@H]1CCCC[C@H](COc2cncnn2)C1:

conformer	shape	relative energy (eV)
1	H18-O1-N2-C3 -122°; O1-N2-C3-C4 177°; C7-C8-C9-O10 173°; C8-C9-O10-C11 176°; C9-O10-C11-C12 -177°	0.000
2	H18-O1-N2-C3 -126°; O1-N2-C3-C4 -179°; C7-C8-C9-O10 170°; C8-C9-O10-C11 -80°; C9-O10-C11-C12 178°	0.025
3	H18-O1-N2-C3 -114°; O1-N2-C3-C4 -59°; C7-C8-C9-O10 173°; C8-C9-O10-C11 177°; C9-O10-C11-C12 -179°	0.037
4	H18-O1-N2-C3 -125°; O1-N2-C3-C4 -57°; C7-C8-C9-O10 168°; C8-C9-O10-C11 176°; C9-O10-C11-C12 -179°	0.060
5	H18-O1-N2-C3 -126°; O1-N2-C3-C4 74°; C7-C8-C9-O10 57°; C8-C9-O10-C11 -177°; C9-O10-C11-C12 180°	0.066

ON[C@H]1CCCC[C@@H](COc2cncnn2)C1:

conformer	shape	relative energy (eV)
1	H18-O1-N2-C3 -128°; O1-N2-C3-C4 76°; C7-C8-C9-O10 -174°; C8-C9-O10-C11 -178°; C9-O10-C11-C12 180°	0.000
2	H18-O1-N2-C3 -128°; O1-N2-C3-C4 76°; C7-C8-C9-O10 -62°; C8-C9-O10-C11 179°; C9-O10-C11-C12 179°	0.007
3	H18-O1-N2-C3 128°; O1-N2-C3-C4 158°; C7-C8-C9-O10 -55°; C8-C9-O10-C11 -81°; C9-O10-C11-C12 179°	0.033
4	H18-O1-N2-C3 -125°; O1-N2-C3-C4 -180°; C7-C8-C9-O10 -64°; C8-C9-O10-C11 178°; C9-O10-C11-C12 179°	0.063
5	H18-O1-N2-C3 -125°; O1-N2-C3-C4 -59°; C7-C8-C9-O10 -50°; C8-C9-O10-C11 -78°; C9-O10-C11-C12 179°	0.066

C/N=C/C1CCC1:

conformer	shape	relative energy (eV)
1	N2-C3-C4-C5 -128°	0.000
2	N2-C3-C4-C5 -2°	0.006
3	N2-C3-C4-C5 103°	0.018
4	N2-C3-C4-C5 -131°	0.043

18
C/N=C/C1CCC1 conformer 1, 0.000 eV
C 0.774 -1.726 -2.656
N 0.939 -1.367 -1.261
C 0.173 -0.466 -0.804
C 0.234 0.002 0.604
C -1.083 0.028 1.421
C -0.608 1.348 2.063
C 0.339 1.528 0.858
H 1.714 -1.559 -3.179
H 0.550 -2.789 -2.726
H -0.020 -1.159 -3.155
H -0.582 0.018 -1.441
H 1.016 -0.540 1.133
H -1.937 0.198 0.764
H -1.291 -0.823 2.065
H -1.349 2.122 2.251
H -0.048 1.161 2.978
H 1.330 1.943 1.028
H -0.151 2.082 0.057

18
C/N=C/C1CCC1 conformer 2, 0.006 eV
C -2.735 1.191 0.799
N -1.686 0.419 0.162
C -0.542 0.960 0.076
C 0.629 0.261 -0.519
C 0.477 -1.191 -1.009
C 1.877 -1.489 -0.429
C 1.735 -0.232 0.457
H -3.569 1.298 0.107
H -2.405 2.185 1.120
H -3.102 0.641 1.664
H -0.362 1.971 0.469
H 1.080 0.893 -1.288
H -0.314 -1.689 -0.453
H 0.320 -1.347 -2.073
H 2.656 -1.354 -1.178
H 2.027 -2.442 0.072
H 2.609 0.400 0.598
H 1.304 -0.477 1.427

18
C/N=C/C1CCC1 conformer 3, 0.018 eV
C -1.342 -2.424 -0.818
N -1.004 -1.197 -0.125
C -0.598 -0.227 -0.832
C -0.170 1.084 -0.258
C 1.383 1.203 -0.241
C 1.352 0.753 1.236
C -0.145 1.134 1.283
H -0.723 -3.231 -0.429
H -2.379 -2.680 -0.604
H -1.205 -2.359 -1.903
H -0.507 -0.320 -1.923
H -0.695 1.886 -0.778
H 1.697 2.241 -0.341
H 1.937 0.593 -0.954
H 1.481 -0.323 1.328
H 2.026 1.258 1.923
H -0.820 0.457 1.796
H -0.288 2.153 1.640

18
C/N=C/C1CCC1 conformer 4, 0.043 eV
C 2.409 0.382 -1.966
N 1.242 0.948 -1.319
C 0.595 0.191 -0.534
C -0.617 0.646 0.198
C -0.556 0.303 1.714
C -1.382 -0.972 1.438
C -1.793 -0.364 0.079
H 3.287 0.959 -1.680
H 2.575 -0.671 -1.710
H 2.298 0.474 -3.045
H 0.911 -0.849 -0.359
H -0.823 1.680 -0.066
H -1.113 1.031 2.299
H 0.434 0.181 2.151
H -0.746 -1.848 1.315
H -2.176 -1.215 2.138
H -1.792 -1.019 -0.791
H -2.752 0.146 0.135

C=CCO/C=C/NC(C)=O:

conformer	shape	relative energy (eV)
1	C1-C2-C3-O4 0°; C2-C3-O4-C5 179°; C3-O4-C5-C6 0°; C5-C6-N7-C8 -179°; C6-N7-C8-C9 178°	0.000
2	C1-C2-C3-O4 -132°; C2-C3-O4-C5 76°; C3-O4-C5-C6 0°; C5-C6-N7-C8 179°; C6-N7-C8-C9 -178°	0.023
3	C1-C2-C3-O4 -122°; C2-C3-O4-C5 -79°; C3-O4-C5-C6 1°; C5-C6-N7-C8 -176°; C6-N7-C8-C9 179°	0.055
4	C1-C2-C3-O4 -122°; C2-C3-O4-C5 70°; C3-O4-C5-C6 -166°; C5-C6-N7-C8 -1°; C6-N7-C8-C9 -180°	0.067
5	C1-C2-C3-O4 130°; C2-C3-O4-C5 177°; C3-O4-C5-C6 3°; C5-C6-N7-C8 4°; C6-N7-C8-C9 177°	0.073